# Computed enthalpies of homolysis (isolated molecules, 298.15 K, ±0.02 eV)

## Fc1ncnn1C(F)F

bond,radicals formed,enthalpy of homolysis (eV)
C-F,[F] + FC(F)n1[c]ncn1,5.602
C-N,FC1=NC=N[N]1 + F[CH]F,4.016
C-F,F[CH]n1ncnc1F + [F],5.151
C-H,Fc1n[c]nn1C(F)F + [H],5.182
C-H,F[C](F)n1ncnc1F + [H],4.589

## NCNC(=O)OCCO

bond,radicals formed,enthalpy of homolysis (eV)
C-N,[NH2] + [CH2]NC(=O)OCCO,3.581
C-N,[CH2]N + [NH]C(=O)OCCO,4.023
C-N,[NH]CN + O=[C]OCCO,4.422
C-O,NCN[C]=O + [O]CCO,4.295
C-O,NCNC([O])=O + [CH2]CO,3.923
C-C,[CH2]OC(=O)NCN + [CH2]O,3.760
C-O,[CH2]COC(=O)NCN + [OH],4.134
N-H,[NH]CNC(=O)OCCO + [H],4.386
C-H,N[CH]NC(=O)OCCO + [H],4.082
N-H,NC[N]C(=O)OCCO + [H],4.694
C-H,NCNC(=O)O[CH]CO + [H],4.276
C-H,NCNC(=O)OC[CH]O + [H],3.957
O-H,NCNC(=O)OCC[O] + [H],4.620

## C=C(C)N1CC1

bond,radicals formed,enthalpy of homolysis (eV)
C-C,C=[C]N1CC1 + [CH3],4.284
C-N,C=[C]C + C1C[N]1,3.970
C-H,[CH]=C(C)N1CC1 + [H],4.910
C-H,[CH2]C(=C)N1CC1 + [H],3.895
C-H,C=C(C)N1[CH]C1 + [H],4.531

## CC#CCSCCCl

bond,radicals formed,enthalpy of homolysis (eV)
C-C,[CH3] + [C]#CCSCCCl,5.478
C-C,[C]#CC + [CH2]SCCCl,5.040
C-S,[CH2]C#CC + [S]CCCl,2.682
C-S,CC#CC[S] + [CH2]CCl,3.253
C-C,[CH2]SCC#CC + [CH2]Cl,3.561
C-Cl,[CH2]CSCC#CC + [Cl],3.633
C-H,[CH2]C#CCSCCCl + [H],3.945
C-H,CC#C[CH]SCCCl + [H],3.555
C-H,CC#CCS[CH]CCl + [H],4.028
C-H,CC#CCSC[CH]Cl + [H],4.198

## C#CCCC(C)OC

bond,radicals formed,enthalpy of homolysis (eV)
C-C,[C]#C + [CH2]CC(C)OC,5.461
C-C,C#C[CH2] + [CH2]C(C)OC,3.495
C-C,C#CC[CH2] + C[CH]OC,3.776
C-C,C#CCC[CH]OC + [CH3],3.755
C-O,C#CCC[CH]C + C[O],3.774
C-O,C#CCCC(C)[O] + [CH3],3.634
C-H,[C]#CCCC(C)OC + [H],5.765
C-H,C#C[CH]CC(C)OC + [H],3.900
C-H,C#CC[CH]C(C)OC + [H],4.374
C-H,C#CCC[C](C)OC + [H],4.149
C-H,C#CCCC([CH2])OC + [H],4.420
C-H,C#CCCC(C)O[CH2] + [H],4.136

## CCC(Cl)OC(C)=O

bond,radicals formed,enthalpy of homolysis (eV)
C-C,[CH3] + [CH2]C(Cl)OC(C)=O,3.943
C-C,[CH2]C + CC(=O)O[CH]Cl,3.951
C-Cl,CC[CH]OC(C)=O + [Cl],3.648
C-O,CC[CH]Cl + CC([O])=O,3.808
C-O,CCC([O])Cl + C[C]=O,4.217
C-C,CCC(Cl)O[C]=O + [CH3],4.118
C-H,[CH2]CC(Cl)OC(C)=O + [H],4.422
C-H,C[CH]C(Cl)OC(C)=O + [H],4.299
C-H,CC[C](Cl)OC(C)=O + [H],4.317
C-H,[CH2]C(=O)OC(Cl)CC + [H],4.273

## C#CC(C)=CF

bond,radicals formed,enthalpy of homolysis (eV)
C-C,[C]#C + C[C]=CF,5.994
C-C,C#C[C]=CF + [CH3],4.141
C-F,[CH]=C(C)C#C + [F],5.435
C-H,[C]#CC(C)=CF + [H],5.611
C-H,C#CC([CH2])=CF + [H],3.870
C-H,C#CC(C)=[C]F + [H],4.972

## O=CCC=NCBr

bond,radicals formed,enthalpy of homolysis (eV)
C-C,[CH]=O + [CH2]C=NCBr,3.075
C-C,[CH2]C=O + [CH]=NCBr,3.642
C-N,[N]=CCC=O + [CH2]Br,3.222
C-Br,[CH2]N=CCC=O + [Br],2.512
C-H,O=[C]CC=NCBr + [H],3.889
C-H,O=C[CH]C=NCBr + [H],3.668
C-H,O=CC[C]=NCBr + [H],4.256
C-H,O=CCC=N[CH]Br + [H],3.775